Conformers of CO[C@@H]1C[C@H](N)N(C(=O)[C@@H]2CCSCC[C@H]2/C=N/O)[C@H](C)N1 (calculated, isolated molecules, atoms numbered as in the SMILES, hydrogens last, ±0.1 kcal/mol)

| conformer | shape | relative energy (kcal/mol) |
| --- | --- | --- |
| 1 | C1-O2-C3-C4 -170°; C4-C5-N6-H30 59°; C5-N7-C8-O9 -6°; N7-C8-C10-C11 -83°; C15-C16-C17-N18 120° | 0.00 |
| 2 | C1-O2-C3-C4 -170°; C4-C5-N6-H30 175°; C5-N7-C8-O9 -4°; N7-C8-C10-C11 -101°; C15-C16-C17-N18 22° | 0.96 |
| 3 | C1-O2-C3-C4 -169°; C4-C5-N6-H30 177°; C5-N7-C8-O9 178°; N7-C8-C10-C11 -146°; C15-C16-C17-N18 -123° | 1.53 |
| 4 | C1-O2-C3-C4 79°; C4-C5-N6-H30 177°; C5-N7-C8-O9 178°; N7-C8-C10-C11 65°; C15-C16-C17-N18 -101° | 4.67 |
| 5 | C1-O2-C3-C4 -80°; C4-C5-N6-H30 98°; C5-N7-C8-O9 9°; N7-C8-C10-C11 -117°; C15-C16-C17-N18 12°; hydrogen bond N6-H···O2 2.27 Å | 5.44 |